Computed electron affinities of radicals (isolated molecules, 298.15 K, ±2 kJ/mol)

radical: anion, electron affinity (kJ/mol)
CSc1cc([S])n[nH]1: CSc1cc([S-])n[nH]1, 223.3
[CH2]S(=O)(=O)c1cc(SC)[nH]n1: [CH2-]S(=O)(=O)c1cc(SC)[nH]n1, 227.2
CSC1=CC(S(C)(=O)=O)=N[N]1: CSc1cc(S(C)(=O)=O)n[n-]1, 337.7
CSC1=CC([N+](=O)[O-])=N[N]1: CSc1cc([N+](=O)[O-])n[n-]1, 352.0